**Enthalpies of homolysis, calculated (isolated molecules, 298.15 K, some bonds left out, ±2 kJ/mol)**

NC(Br)C(=O)OCS:

bond	radicals formed	enthalpy of homolysis (kJ/mol)
C-N	[NH2] + O=C([CH]Br)OCS	355
C-Br	N[CH]C(=O)OCS + [Br]	220
C-C	N[CH]Br + O=[C]OCS	373
C-O	NC(Br)[C]=O + [O]CS	421
C-O	NC(Br)C([O])=O + [CH2]S	361
C-S	[CH2]OC(=O)C(N)Br + [SH]	312
N-H	[NH]C(Br)C(=O)OCS + [H]	442
C-H	N[C](Br)C(=O)OCS + [H]	368
C-H	NC(Br)C(=O)O[CH]S + [H]	406
S-H	NC(Br)C(=O)OC[S] + [H]	368

NC(C=O)C(=O)OCF:

bond	radicals formed	enthalpy of homolysis (kJ/mol)
C-N	[NH2] + O=C[CH]C(=O)OCF	326
C-C	N[CH]C(=O)OCF + [CH]=O	257
C-C	N[CH]C=O + O=[C]OCF	279
C-O	NC([C]=O)C=O + [O]CF	395
C-F	[CH2]OC(=O)C(N)C=O + [F]	481
N-H	[NH]C(C=O)C(=O)OCF + [H]	437
C-H	N[C](C=O)C(=O)OCF + [H]	289
C-H	NC([C]=O)C(=O)OCF + [H]	385
C-H	NC(C=O)C(=O)O[CH]F + [H]	427